Bond dissociation enthalpy by substituent (computed, isolated molecules, 298.15 K, ±1.9 kJ/mol)

substituent,molecule,product,bond dissociation enthalpy (kJ/mol)
ethyl,CCCCCCCS,CCCCC[CH]CS + [H],411.3
bromo,SCCCCCBr,SC[CH]CCCBr + [H],407.9
ethynyl,C#CCCCCCS,C#CCCC[CH]CS + [H],410.5
carboxy,O=C(O)CCCCCS,O=C(O)CCC[CH]CS + [H],408.8
carbamoyl,NC(=O)CCCCCS,NC(=O)CCC[CH]CS + [H],405.0
methylsulfonyl,CS(=O)(=O)CCCCCS,CS(=O)(=O)CCC[CH]CS + [H],409.3
amino,NCCCCCS,NCCC[CH]CS + [H],409.0
acetoxy,CC(=O)OCCCCCS,CC(=O)OCCC[CH]CS + [H],407.6
nitro,O=[N+]([O-])CCCCCS,O=[N+]([O-])CCC[CH]CS + [H],409.4
methylthio,CSCCCCCS,CSCCC[CH]CS + [H],407.3
hydroxymethyl,OCCCCCCS,OCCCC[CH]CS + [H],410.4
dimethylamino,CN(C)CCCCCS,CN(C)CCC[CH]CS + [H],408.8